## Calculated bond strengths of CC(=O)Cc1cc(-c2ccc(C#N)cc2)no1 (isolated molecules, 298.15 K, ±0.03 eV)

{"bond": "C-C", "radicals_formed": "[CH3] (methyl radical) + N#Cc1ccc(-c2cc(C[C]=O)on2)cc1", "bond_dissociation_enthalpy_ev": 3.733}
{"bond": "C-C", "radicals_formed": "C[C]=O (acetyl radical) + [CH2]c1cc(-c2ccc(C#N)cc2)no1", "bond_dissociation_enthalpy_ev": 3.047}
{"bond": "C-C", "radicals_formed": "[CH2]C(C)=O + N#Cc1ccc(-c2c[c]on2)cc1", "bond_dissociation_enthalpy_ev": 4.577}
{"bond": "C-C", "radicals_formed": "CC(=O)Cc1c[c]no1 + N#Cc1cc[c]cc1", "bond_dissociation_enthalpy_ev": 5.369}
{"bond": "C-C", "radicals_formed": "CC(=O)Cc1cc(-c2cc[c]cc2)no1 + [C]#N", "bond_dissociation_enthalpy_ev": 5.803}
{"bond": "C-H", "radicals_formed": "[CH2]C(=O)Cc1cc(-c2ccc(C#N)cc2)no1 + [H] (hydrogen atom)", "bond_dissociation_enthalpy_ev": 4.175}
{"bond": "C-H", "radicals_formed": "CC(=O)[CH]c1cc(-c2ccc(C#N)cc2)no1 + [H] (hydrogen atom)", "bond_dissociation_enthalpy_ev": 3.576}
{"bond": "C-H", "radicals_formed": "CC(=O)Cc1[c]c(-c2ccc(C#N)cc2)no1 + [H] (hydrogen atom)", "bond_dissociation_enthalpy_ev": 5.250}
{"bond": "C-H", "radicals_formed": "CC(=O)Cc1cc(-c2[c]cc(C#N)cc2)no1 + [H] (hydrogen atom)", "bond_dissociation_enthalpy_ev": 4.920}
{"bond": "C-H", "radicals_formed": "CC(=O)Cc1cc(-c2c[c]c(C#N)cc2)no1 + [H] (hydrogen atom)", "bond_dissociation_enthalpy_ev": 4.968}